# Bond lengths and angles (computed, isolated molecules, atoms numbered as in the SMILES, hydrogens last)

## C[Si](C)(C)[C@@H]1C[C@H]2CCCCC[C@@H]2N1

bond,length (Å)
C1-Si2,1.869
Si2-C3,1.872
Si2-C4,1.865
Si2-C5,1.881
C5-C6,1.547
C6-C7,1.547
C7-C8,1.525
C8-C9,1.527
C9-C10,1.531
C10-C11,1.533
C11-C12,1.532
C12-C13,1.518
C13-N14,1.466
N14-C5,1.472
C13-C7,1.544
C1-H15,1.091
C1-H16,1.091
C1-H17,1.091
C3-H18,1.091
C3-H19,1.091
C3-H20,1.091
C4-H21,1.091
C4-H22,1.091
C4-H23,1.090
C5-H24,1.097
C6-H25,1.091
C6-H26,1.093
C7-H27,1.095
C8-H28,1.093
C8-H29,1.096
C9-H30,1.092
C9-H31,1.095
C10-H32,1.094
C10-H33,1.091
C11-H34,1.093
C11-H35,1.091
C12-H36,1.091
C12-H37,1.095
C13-H38,1.096
N14-H39,1.017

angle,value (degrees)
C1-Si2-C3,109.8
C1-Si2-C4,110.3
C1-Si2-C5,108.4
C3-Si2-C4,109.9
C3-Si2-C5,108.5
C4-Si2-C5,109.9
Si2-C5-C6,115.8
Si2-C5-N14,112.7
C6-C5-N14,105.7
C5-C6-C7,105.0
C6-C7-C8,113.0
C6-C7-C13,103.8
C8-C7-C13,112.3
C7-C8-C9,115.1

## C[Si](C)(C)[C@@H]1C[C@H]2CCCCC[C@H]2N1

bond,length (Å)
C1-Si2,1.870
Si2-C3,1.872
Si2-C4,1.865
Si2-C5,1.882
C5-C6,1.533
C6-C7,1.547
C7-C8,1.527
C8-C9,1.529
C9-C10,1.523
C10-C11,1.522
C11-C12,1.528
C12-C13,1.527
C13-N14,1.479
N14-C5,1.471
C13-C7,1.564
C1-H15,1.091
C1-H16,1.091
C1-H17,1.091
C3-H18,1.091
C3-H19,1.091
C3-H20,1.091
C4-H21,1.090
C4-H22,1.091
C4-H23,1.091
C5-H24,1.098
C6-H25,1.091
C6-H26,1.093
C7-H27,1.093
C8-H28,1.092
C8-H29,1.095
C9-H30,1.092
C9-H31,1.095
C10-H32,1.095
C10-H33,1.092
C11-H34,1.095
C11-H35,1.092
C12-H36,1.094
C12-H37,1.090
C13-H38,1.093
N14-H39,1.015

angle,value (degrees)
C1-Si2-C3,109.6
C1-Si2-C4,110.3
C1-Si2-C5,108.3
C3-Si2-C4,109.7
C3-Si2-C5,109.0
C4-Si2-C5,109.9
Si2-C5-C6,116.4
Si2-C5-N14,112.8
C6-C5-N14,104.4
C5-C6-C7,104.2
C6-C7-C8,110.9
C6-C7-C13,104.2
C8-C7-C13,117.1
C7-C8-C9,115.5

## O=C(C[C@@H](OC(=O)c1nnns1)C(=O)c1c[nH]nn1)c1ncns1

bond,length (Å)
O1=C2,1.212
C2-C3,1.508
C3-C4,1.514
C4-O5,1.429
O5-C6,1.333
C6=O7,1.202
C6-C8,1.485
C8:N9,1.308
N9:N10,1.353
N10:N11,1.284
N11:S12,1.668
C4-C13,1.529
C13=O14,1.214
C13-C15,1.473
C15:C16,1.376
C16:N17,1.340
N17:N18,1.347
N18:N19,1.295
C2-C20,1.485
C20:N21,1.312
N21:C22,1.360
C22:N23,1.317
N23:S24,1.641
S12:C8,1.691
N19:C15,1.367
S24:C20,1.707
C3-H25,1.088
C3-H26,1.091
C4-H27,1.090
C16-H28,1.073
N17-H29,1.005
C22-H30,1.079

angle,value (degrees)
O1-C2-C3,123.2
O1-C2-C20,119.9
C3-C2-C20,116.9
C2-C3-C4,111.5
C3-C4-O5,106.7
C3-C4-C13,110.8
O5-C4-C13,113.5
C4-O5-C6,115.7
O5-C6-O7,126.0
O5-C6-C8,111.5
O7-C6-C8,122.5
C6-C8-N9,125.5
C6-C8-S12,122.2
N9-C8-S12,112.4